Bond dissociation enthalpies, computed (gas phase, 298.15 K, machine-learned potential, ±0.02 eV):

C=CC(CC(C)=O)SC#N

bond,radicals formed,bond dissociation enthalpy (eV)
C-H,[CH]=CC(CC(C)=O)SC#N + hydrogen atom ([H]),4.859
C-H,C=[C]C(CC(C)=O)SC#N + hydrogen atom ([H]),4.751
C-S,C=CC([S])CC(C)=O + [C]#N,4.470
C-C,vinyl radical ([CH]=C) + CC(=O)C[CH]SC#N,4.213
C-H,[CH2]C(=O)CC(C=C)SC#N + hydrogen atom ([H]),4.182
C-H,C=CC([CH]C(C)=O)SC#N + hydrogen atom ([H]),4.024
C-C,C=CC(C[C]=O)SC#N + methyl radical ([CH3]),3.753
C-H,C=C[C](CC(C)=O)SC#N + hydrogen atom ([H]),3.661
C-C,[CH2]C(C=C)SC#N + acetyl radical (C[C]=O),3.628
C-C,C=C[CH]SC#N + [CH2]C(C)=O,3.023
C-S,C=C[CH]CC(C)=O + N#C[S],2.512

C=CC(CC)SC#N

bond,radicals formed,bond dissociation enthalpy (eV)
C-H,[CH]=CC(CC)SC#N + hydrogen atom ([H]),4.842
C-H,C=[C]C(CC)SC#N + hydrogen atom ([H]),4.686
C-S,C=CC([S])CC + [C]#N,4.465
C-H,[CH2]CC(C=C)SC#N + hydrogen atom ([H]),4.432
C-H,C=CC([CH]C)SC#N + hydrogen atom ([H]),4.237
C-C,vinyl radical ([CH]=C) + CC[CH]SC#N,4.190
C-C,[CH2]C(C=C)SC#N + methyl radical ([CH3]),3.893
C-H,C=C[C](CC)SC#N + hydrogen atom ([H]),3.626
C-C,C=C[CH]SC#N + ethyl radical ([CH2]C),3.239
C-S,C=C[CH]CC + N#C[S],2.520

C=CC(CF)SC#N

bond,radicals formed,bond dissociation enthalpy (eV)
C-H,[CH]=CC(CF)SC#N + hydrogen atom ([H]),4.817
C-F,[CH2]C(C=C)SC#N + fluorine atom ([F]),4.775
C-H,C=[C]C(CF)SC#N + hydrogen atom ([H]),4.704
C-S,C=CC([S])CF + [C]#N,4.397
C-H,C=CC([CH]F)SC#N + hydrogen atom ([H]),4.271
C-C,vinyl radical ([CH]=C) + N#CS[CH]CF,4.188
C-H,C=C[C](CF)SC#N + hydrogen atom ([H]),3.713
C-C,C=C[CH]SC#N + [CH2]F,3.239
C-S,C=C[CH]CF + N#C[S],2.408